Reaction enthalpies from bond strengths (calculated, isolated molecules, 298.15 K, bond dissociation enthalpies in kcal/mol, ±0.6 kcal/mol)

CSCNC(=O)c1cccc(O)c1 + hydrogen sulfide, S -> Oc1cccc(S)c1 + CSCNC=O: ΔH 10.8 kcal/mol
  broken: C-C in CSCNC(=O)c1cccc(O)c1 101.8, S-H in hydrogen sulfide, S 90.9
  formed: C-S in Oc1cccc(S)c1 87.7, C-H in CSCNC=O 94.2

CSCNC(=O)c1cccc(S)c1 + water, O -> CSCNO + O=Cc1cccc(S)c1: ΔH 61.3 kcal/mol
  broken: N-C in CSCNC(=O)c1cccc(S)c1 96.7, O-H in water, O 118.6
  formed: N-O in CSCNO 62.9, C-H in O=Cc1cccc(S)c1 91.1